# Computed heats of reaction (isolated molecules, 298.15 K, machine-learned potential, ±3 kJ/mol)

reaction: heat of reaction (kJ/mol); Gibbs energy of reaction (kJ/mol)
- CC(=O)Nc1csc(CN)n1 + ClCl (chlorine) = NCc1nc(NC(=O)CCl)cs1 + Cl (hydrogen chloride): -110.8; -106.0
- CC(=O)Nc1csc(CN)n1 + ClCl (chlorine) = CC(=O)Nc1csc(C(N)Cl)n1 + Cl (hydrogen chloride): -137.6; -132.6
- CC(=O)Nc1csc(CN)n1 + O (water) = CC(=O)O (acetic acid) + NCc1nc(N)cs1: 16.8; 10.8
- CC(=O)Nc1csc(CN)n1 + O[N+](=O)[O-] (nitric acid) = CC(=O)Nc1nc(CN)sc1[N+](=O)[O-] + O (water): -98.6; -88.3
- CC(=O)Nc1csc(CN)n1 + ClCl (chlorine) = CC(=O)Nc1nc(CN)sc1Cl + Cl (hydrogen chloride): -83.6; -80.1
- CC(=O)Nc1csc(CN)n1 + C (methane) = CC(=O)Nc1csc(C)n1 + CN (methylamine): 15.7; 6.5
- COC(=O)C1CN(Br)CCO1 + ClCl (chlorine) = COC(=O)C1(Cl)CN(Br)CCO1 + Cl (hydrogen chloride): -121.9; -119.4
- COC(=O)C1CN(Br)CCO1 + C (methane) = CC1CN(Br)CCO1 + COC=O (methyl formate): 16.1; 6.7
- COC(=O)C1CN(Br)CCO1 + ClCl (chlorine) = COC(=O)C1OCCN(Br)C1Cl + Cl (hydrogen chloride): -127.6; -124.7
- COC(=O)C1CN(Br)CCO1 + O (water) = CO (methanol) + O=C(O)C1CN(Br)CCO1: 18.7; 13.2
- CS(=O)CC(=O)S + C (methane) = CC(=O)S + CS(C)=O (dimethyl sulfoxide): 7.1; -6.4
- CS(=O)CC(=O)S + C (methane) = CCS(C)=O + O=CS: 34.9; 24.5
- CS(=O)CC(=O)S + ClCl (chlorine) = CS(=O)C(Cl)C(=O)S + Cl (hydrogen chloride): -101.8; -99.1
- CS(=O)CC(=O)S + ClCl (chlorine) = O=C(S)CS(=O)CCl + Cl (hydrogen chloride): -99.3; -96.8
- CC(=O)c1cccc(NC[N+](=O)[O-])c1 + ClCl (chlorine) = O=C(CCl)c1cccc(NC[N+](=O)[O-])c1 + Cl (hydrogen chloride): -100.9; -97.3
- CC(=O)c1cccc(NC[N+](=O)[O-])c1 + ClCl (chlorine) = CC(=O)c1cc(NC[N+](=O)[O-])ccc1Cl + Cl (hydrogen chloride): -103.3; -100.1
- CC(=O)c1cccc(NC[N+](=O)[O-])c1 + O[N+](=O)[O-] (nitric acid) = CC(=O)c1cccc(NC[N+](=O)[O-])c1[N+](=O)[O-] + O (water): -99.7; -92.4
- CC(=O)c1cccc(NC[N+](=O)[O-])c1 + O (water) = CC(O)(O)c1cccc(NC[N+](=O)[O-])c1: -14.2; 35.5
- CC(=O)c1cccc(NC[N+](=O)[O-])c1 + ClCl (chlorine) = CC(=O)c1cc(Cl)cc(NC[N+](=O)[O-])c1 + Cl (hydrogen chloride): -120.1; -117.6
- CC(=O)c1cccc(NC[N+](=O)[O-])c1 + C (methane) = CC=O (acetaldehyde) + Cc1cccc(NC[N+](=O)[O-])c1: 42.0; 28.9
- CC(=O)c1cccc(NC[N+](=O)[O-])c1 + C#N (hydrogen cyanide) = CC(O)(C#N)c1cccc(NC[N+](=O)[O-])c1: -33.8; 14.8
- CC(=O)c1cccc(NC[N+](=O)[O-])c1 + O[N+](=O)[O-] (nitric acid) = CC(=O)c1cc(NC[N+](=O)[O-])ccc1[N+](=O)[O-] + O (water): -104.5; -98.6